## Deprotonation enthalpies (calculated, isolated molecules, 298.15 K, ±2 kJ/mol)

### NCc1cccc(C=CCC(=O)O)c1

ion formed: atom; deprotonation enthalpy (kJ/mol)
NCc1cccc(C=CCC(=O)[O-])c1: O; 1399.2
NCc1cccc(C=C[CH-]C(=O)O)c1: C; 1440.4
[NH-]Cc1cccc(C=CCC(=O)O)c1: N; 1624.9

### CCOc1ccc(NN)c(NC)n1

CCOc1ccc(NN)c([N-]C)n1: N; 1480.1
CCOc1ccc([N-]N)c(NC)n1: N; 1504.7